Computed geometry and vibrations (gas phase, Å, at the energy minimum)

Cc1c[nH]cc1OC1CCC1, C9H13NO

24
Cc1c[nH]cc1OC1CCC1 C9H13NO
H -0.28 1.74 3.57
H -0.67 -1.18 2.68
H 0.60 2.09 -0.72
C -0.88 0.96 3.11
H 0.82 1.96 -3.22
H -1.01 2.22 1.21
C 0.55 1.17 -1.28
C 0.58 -0.13 -3.12
H 0.65 -0.35 -4.16
H -1.92 0.69 1.19
C 0.38 -0.97 -2.05
H 1.12 0.89 1.35
H 0.24 -2.84 -3.06
C 0.20 0.30 1.39
C 0.20 -2.45 -2.05
O 0.19 -0.65 0.35
H -0.75 -2.73 -1.61
N 0.68 1.15 -2.65
C -1.04 1.20 1.58
C 0.36 -0.14 -0.89
H 0.82 -0.52 3.39
C -0.04 -0.29 2.78
H -1.79 0.82 3.69
H 0.98 -2.94 -1.47

Harmonic vibrations (cm^-1): 47, 71, 108, 113, 168, 218, 237, 295, 343, 373, 427, 494, 616, 622, 636, 660, 705, 759, 773, 786, 801, 909, 917, 932, 958, 990, 1002, 1068, 1076, 1084, 1114, 1148, 1174, 1197, 1221, 1249, 1252, 1265, 1267, 1277, 1313, 1349, 1388, 1420, 1434, 1477, 1488, 1488, 1491, 1509, 1517, 1581, 1642, 3017, 3038, 3069, 3075, 3078, 3099, 3122, 3127, 3135, 3146, 3262, 3282, 3712
Zero-point energy: 542 kJ/mol
Entropy at 298.15 K (vibrations below 60 cm^-1 counted as 60): 427.4 J/(mol K)
Rotational constants (GHz): 2.444, 0.659, 0.549

Cc1c[nH]cc1[Si](C)(C)C, C8H15NSi

25
Cc1c[nH]cc1[Si](C)(C)C C8H15NSi
N -1.92 -2.35 0.27
H -2.77 -1.82 2.16
C -1.07 0.62 2.25
H 3.11 1.08 -0.05
H -0.70 2.24 -1.52
H -0.04 0.72 2.59
H -2.42 -3.20 0.09
H 2.04 0.36 -2.86
C -2.07 -1.56 1.38
C 2.33 0.44 0.37
H -1.69 0.44 3.13
H -0.72 -2.27 -1.48
C -0.51 -0.64 0.02
H 2.11 0.81 1.37
C -0.98 -1.80 -0.55
H -0.05 2.64 0.07
C 0.20 2.20 -0.90
H -1.37 1.58 1.83
C -1.22 -0.49 1.26
Si 0.81 0.44 -0.72
C 1.25 -0.24 -2.40
H 1.61 -1.26 -2.33
H 0.96 2.83 -1.36
H 2.74 -0.56 0.47
H 0.39 -0.22 -3.07

Harmonic vibrations (cm^-1): 28, 96, 115, 125, 155, 165, 173, 189, 198, 205, 240, 247, 305, 365, 438, 475, 634, 636, 655, 664, 674, 700, 700, 743, 769, 772, 808, 860, 861, 867, 912, 1004, 1063, 1067, 1090, 1182, 1237, 1284, 1284, 1291, 1309, 1360, 1421, 1457, 1460, 1462, 1469, 1471, 1476, 1479, 1494, 1504, 1534, 1599, 3025, 3026, 3026, 3033, 3093, 3106, 3107, 3109, 3110, 3113, 3114, 3116, 3251, 3256, 3691
Zero-point energy: 556 kJ/mol
Entropy at 298.15 K (vibrations below 60 cm^-1 counted as 60): 467.1 J/(mol K)
Rotational constants (GHz): 1.656, 0.852, 0.684

Cc1c[nH]nc1[C@@H](C(=O)[C@@H]1CCC[C@H](C=O)O1)C(F)F, C13H16F2N2O3

36
Cc1c[nH]nc1[C@@H](C(=O)[C@@H]1CCC[C@H](C=O)O1)C(F)F C13H16F2N2O3
O -1.25 1.26 -0.43
H 3.70 -1.98 -0.62
N 2.87 -0.06 -1.01
H 2.60 -1.76 2.82
C 2.07 -2.09 1.92
H -0.80 0.18 -2.87
C 3.03 -1.19 -0.30
C -1.40 -1.17 -0.53
H 1.17 0.09 3.53
H 1.03 -2.24 2.19
H -3.08 1.51 -1.35
H -2.04 -1.93 -2.45
C -2.02 1.40 -1.61
C -0.69 0.03 1.54
O -1.96 3.07 -3.32
H -2.46 0.38 -3.43
H 0.40 1.83 1.13
C 2.22 -1.09 0.81
F 2.28 1.65 2.97
F 0.21 1.83 3.63
C 1.08 1.02 2.97
C -2.22 -1.06 -1.81
C 0.59 0.85 1.55
H -0.84 3.28 -1.65
H -2.61 0.15 0.66
N 2.00 0.79 -0.45
O -0.98 -0.73 2.44
C 1.60 0.18 0.66
H 2.49 -3.05 1.62
H -0.34 -1.29 -0.77
H -1.70 -2.03 0.07
C -1.56 2.70 -2.24
H -3.28 -1.05 -1.57
C -1.85 0.22 -2.55
H 3.32 0.20 -1.87
C -1.58 0.10 0.31

Harmonic vibrations (cm^-1): 12, 34, 38, 42, 56, 72, 91, 122, 126, 139, 150, 162, 204, 235, 251, 282, 292, 330, 338, 368, 391, 401, 463, 468, 496, 521, 551, 562, 622, 637, 663, 674, 701, 733, 809, 823, 839, 863, 901, 912, 940, 950, 960, 988, 1015, 1064, 1069, 1082, 1092, 1102, 1112, 1131, 1142, 1148, 1163, 1165, 1184, 1196, 1228, 1236, 1278, 1290, 1311, 1320, 1327, 1328, 1334, 1368, 1379, 1389, 1389, 1398, 1403, 1414, 1429, 1441, 1478, 1480, 1489, 1497, 1501, 1502, 1528, 1614, 1766, 1786, 2962, 2966, 2991, 3028, 3040, 3041, 3043, 3092, 3105, 3106, 3111, 3113, 3129, 3137, 3261, 3686
Zero-point energy: 751 kJ/mol
Entropy at 298.15 K (vibrations below 60 cm^-1 counted as 60): 601.0 J/(mol K)
Rotational constants (GHz): 0.467, 0.245, 0.226

Cc1c[nH]nc1[C@@H](C(=O)[C@H]1CCC[C@H](C=O)O1)C(F)F, C13H16F2N2O3

36
Cc1c[nH]nc1[C@@H](C(=O)[C@H]1CCC[C@H](C=O)O1)C(F)F C13H16F2N2O3
C -1.04 -0.18 -1.51
C -2.60 -1.14 0.23
C 0.99 1.17 -1.20
C 2.24 2.59 -0.09
H 2.97 -0.62 -0.01
H -2.53 -2.12 -0.25
O -1.94 -0.11 -2.31
C 2.25 1.31 -0.59
C 3.33 0.28 -0.50
H 4.18 0.66 0.07
H -3.67 -1.90 1.96
H -1.41 0.65 0.38
N 1.04 3.12 -0.41
N 0.25 2.28 -1.09
H -3.44 -0.61 -0.22
H -0.20 -0.05 3.82
C -0.16 0.09 2.73
C 0.56 0.07 -3.40
H -2.95 -0.32 2.19
H -1.62 -2.01 3.43
H 0.68 4.03 -0.17
C 0.42 -0.03 -1.90
H 2.97 3.14 0.46
H -0.05 0.84 -3.85
O -0.19 -1.01 0.55
O -0.02 1.19 2.25
F 1.87 0.31 -3.72
H -1.46 -2.98 1.97
C -2.79 -1.30 1.74
F 0.25 -1.12 -3.97
C -1.55 -1.96 2.34
H 0.97 -0.91 -1.57
C -1.33 -0.36 -0.03
C -0.29 -1.20 1.94
H 3.69 0.00 -1.49
H 0.59 -1.79 2.22

Harmonic vibrations (cm^-1): 25, 29, 38, 65, 84, 86, 104, 114, 122, 125, 149, 167, 229, 248, 258, 266, 286, 332, 355, 370, 387, 440, 455, 460, 498, 522, 539, 577, 600, 654, 660, 714, 733, 780, 807, 810, 844, 862, 885, 894, 927, 936, 960, 976, 1008, 1017, 1065, 1070, 1077, 1090, 1106, 1110, 1120, 1140, 1152, 1173, 1186, 1209, 1240, 1248, 1272, 1285, 1293, 1308, 1329, 1343, 1366, 1371, 1377, 1382, 1391, 1410, 1413, 1416, 1423, 1431, 1482, 1487, 1491, 1493, 1501, 1504, 1533, 1623, 1780, 1789, 2899, 3025, 3029, 3030, 3036, 3047, 3049, 3082, 3089, 3097, 3100, 3120, 3125, 3136, 3263, 3695
Zero-point energy: 752 kJ/mol
Entropy at 298.15 K (vibrations below 60 cm^-1 counted as 60): 593.8 J/(mol K)
Rotational constants (GHz): 0.469, 0.301, 0.226

Cc1c[nH]nc1/C=C\c1c(S(C)(=O)=O)ccc2c1CCNC2, C16H19N3O2S

41
Cc1c[nH]nc1/C=C\c1c(S(C)(=O)=O)ccc2c1CCNC2 C16H19N3O2S
O -0.14 -3.24 2.45
H -4.67 2.72 0.55
C -0.26 -0.44 1.73
H 3.55 0.69 -2.48
C 1.02 -2.13 0.37
H 2.14 -3.52 -0.80
H 3.53 -1.73 -1.84
C 2.53 2.53 0.09
H 2.27 3.58 0.20
C 2.00 -2.48 -0.55
H -1.93 -2.31 0.47
C 2.77 -1.48 -1.12
H 3.40 2.34 0.73
H -1.36 -3.40 -0.83
C 0.78 -0.80 0.73
C -1.95 0.58 0.18
C 3.43 0.92 -1.42
H 0.45 2.00 0.04
C 1.36 1.65 0.52
C -1.51 -3.28 0.24
H -4.36 1.40 1.67
H 2.15 2.42 -1.89
H -0.05 -0.73 2.76
C 1.58 0.20 0.16
H 4.43 0.87 -0.97
H -2.02 0.54 -2.88
C 2.56 -0.14 -0.77
C -3.18 1.52 -1.40
C -3.05 1.45 -0.03
N -1.44 0.15 -0.98
C -3.88 2.13 1.01
N 2.94 2.28 -1.28
H -2.06 0.41 2.32
O 0.63 -4.69 0.59
N -2.21 0.73 -1.92
C -1.41 0.18 1.47
H -3.28 2.79 1.63
H -3.87 2.05 -2.02
H -2.14 -4.08 0.63
H 1.20 1.74 1.60
S 0.05 -3.46 1.04

Harmonic vibrations (cm^-1): 10, 37, 46, 57, 68, 105, 111, 119, 133, 154, 167, 187, 201, 250, 255, 280, 289, 296, 325, 339, 354, 363, 433, 457, 464, 494, 503, 513, 526, 548, 580, 586, 605, 642, 658, 664, 685, 726, 747, 778, 783, 808, 822, 836, 840, 877, 892, 938, 956, 964, 975, 981, 989, 991, 1008, 1028, 1038, 1068, 1084, 1118, 1139, 1153, 1166, 1183, 1200, 1204, 1214, 1232, 1245, 1259, 1266, 1307, 1322, 1341, 1350, 1351, 1363, 1373, 1382, 1399, 1416, 1426, 1449, 1455, 1458, 1470, 1481, 1487, 1494, 1495, 1497, 1502, 1502, 1523, 1611, 1619, 1626, 1691, 3014, 3019, 3036, 3040, 3060, 3073, 3082, 3094, 3103, 3127, 3160, 3166, 3170, 3182, 3184, 3216, 3262, 3498, 3683
Zero-point energy: 877 kJ/mol
Entropy at 298.15 K (vibrations below 60 cm^-1 counted as 60): 614.4 J/(mol K)
Rotational constants (GHz): 0.296, 0.259, 0.167

Cc1cc(B(O)O)cc(C(=O)O)c1, C8H9BO4

22
Cc1cc(B(O)O)cc(C(=O)O)c1 C8H9BO4
O 2.79 -2.41 1.11
H -4.06 0.26 1.66
C 1.72 1.41 -2.21
H 2.57 0.84 -2.58
O -3.10 1.69 -0.24
C 1.61 -0.35 -0.42
H -0.84 1.76 -1.39
C 0.92 -1.03 0.59
H 2.10 2.36 -1.83
H 2.63 -0.63 -0.63
O -3.16 0.01 1.50
H 1.46 -3.38 2.65
H -4.01 1.89 -0.01
H 1.07 1.64 -3.05
H -0.92 -1.22 1.68
C 1.65 -2.10 1.32
O 0.89 -2.71 2.25
C 0.98 0.66 -1.14
B -2.52 0.69 0.50
C -1.04 0.32 0.18
C -0.34 0.98 -0.83
C -0.39 -0.69 0.89

Harmonic vibrations (cm^-1): 33, 46, 52, 108, 112, 174, 187, 222, 300, 314, 394, 417, 419, 430, 480, 527, 554, 555, 562, 604, 667, 671, 719, 787, 865, 915, 932, 952, 952, 968, 1012, 1015, 1032, 1069, 1132, 1155, 1190, 1261, 1292, 1341, 1368, 1393, 1414, 1431, 1459, 1479, 1497, 1515, 1645, 1651, 1794, 3041, 3108, 3131, 3173, 3192, 3216, 3780, 3880, 3884
Zero-point energy: 439 kJ/mol
Entropy at 298.15 K (vibrations below 60 cm^-1 counted as 60): 468.8 J/(mol K)
Rotational constants (GHz): 1.039, 0.564, 0.367